Bond lengths and angles (calculated, isolated molecules, atoms numbered as in the SMILES, hydrogens last):

C[C@@H]1c2cccc(C#N)c2[C@H](Cl)C(Cl)(Cl)[C@@H]1C(N)=O:

| bond | length (Å) |
| --- | --- |
| C1-C2 | 1.529 |
| C2-C3 | 1.515 |
| C3:C4 | 1.398 |
| C4:C5 | 1.386 |
| C5:C6 | 1.387 |
| C6:C7 | 1.391 |
| C7-C8 | 1.435 |
| C8#N9 | 1.158 |
| C7:C10 | 1.405 |
| C10-C11 | 1.508 |
| C11-Cl12 | 1.793 |
| C11-C13 | 1.530 |
| C13-Cl14 | 1.797 |
| C13-Cl15 | 1.780 |
| C13-C16 | 1.534 |
| C16-C17 | 1.540 |
| C17-N18 | 1.359 |
| C17=O19 | 1.213 |
| C16-C2 | 1.534 |
| C10:C3 | 1.399 |

| angle | value (degrees) |
| --- | --- |
| C1-C2-C3 | 114.6 |
| C1-C2-C16 | 111.9 |
| C3-C2-C16 | 112.1 |
| C2-C3-C4 | 119.6 |
| C2-C3-C10 | 121.8 |
| C4-C3-C10 | 118.4 |
| C3-C4-C5 | 121.8 |
| C4-C5-C6 | 119.9 |
| C5-C6-C7 | 119.0 |
| C6-C7-C8 | 118.6 |
| C6-C7-C10 | 121.4 |
| C8-C7-C10 | 120.0 |
| C7-C8-N9 | 178.6 |
| C7-C10-C11 | 117.8 |

CC#C[C@@H]1CCCCN1[Si](C)(C)C:

| bond | length (Å) |
| --- | --- |
| C1-C2 | 1.460 |
| C2#C3 | 1.208 |
| C3-C4 | 1.479 |
| C4-C5 | 1.533 |
| C5-C6 | 1.522 |
| C6-C7 | 1.524 |
| C7-C8 | 1.522 |
| C8-N9 | 1.461 |
| N9-Si10 | 1.736 |
| Si10-C11 | 1.866 |
| Si10-C12 | 1.871 |
| Si10-C13 | 1.865 |
| N9-C4 | 1.464 |

| angle | value (degrees) |
| --- | --- |
| C1-C2-C3 | 179.4 |
| C2-C3-C4 | 177.7 |
| C3-C4-C5 | 111.0 |
| C3-C4-N9 | 112.3 |
| C5-C4-N9 | 110.2 |
| C4-C5-C6 | 111.2 |
| C5-C6-C7 | 110.0 |
| C6-C7-C8 | 110.0 |
| C7-C8-N9 | 111.2 |
| C8-N9-Si10 | 117.7 |
| C8-N9-C4 | 112.6 |
| Si10-N9-C4 | 120.2 |
| N9-Si10-C11 | 108.3 |
| N9-Si10-C12 | 112.4 |

C/N=C(\CC1CCC1)C1CC1:

| bond | length (Å) |
| --- | --- |
| C1-N2 | 1.447 |
| N2=C3 | 1.275 |
| C3-C4 | 1.513 |
| C4-C5 | 1.520 |
| C5-C6 | 1.545 |
| C6-C7 | 1.544 |
| C7-C8 | 1.544 |
| C3-C9 | 1.490 |
| C9-C10 | 1.505 |
| C10-C11 | 1.492 |
| C8-C5 | 1.547 |
| C11-C9 | 1.515 |

| angle | value (degrees) |
| --- | --- |
| C1-N2-C3 | 121.1 |
| N2-C3-C4 | 126.5 |
| N2-C3-C9 | 117.8 |
| C4-C3-C9 | 115.5 |
| C3-C4-C5 | 111.0 |
| C4-C5-C6 | 119.0 |
| C4-C5-C8 | 119.4 |
| C6-C5-C8 | 88.1 |
| C5-C6-C7 | 88.1 |
| C6-C7-C8 | 88.1 |
| C7-C8-C5 | 88.0 |
| C3-C9-C10 | 119.5 |
| C3-C9-C11 | 118.0 |
| C10-C9-C11 | 59.2 |